Calculated conformers (isolated molecules, atoms numbered as in the SMILES, hydrogens last, from a machine-learned potential, ±0.1 kcal/mol):

CC[C@H]1CC[C@@H](OC)[C@](N(O)C(=O)O)(C(F)(F)F)C1

| conformer | shape | energy above the lowest (kcal/mol) |
| --- | --- | --- |
| 1 | C1-C2-C3-C4 175°; C5-C6-O7-C8 -95°; C6-C9-N10-O11 -42°; C9-N10-O11-H34 -157°; C9-N10-C12-O13 156°; C2 on C3 equatorial; O7 on C6 axial; N10 on C9 equatorial; C15 on C9 axial; hydrogen bond O11-H···O13 1.86 Å | 0.00 |
| 2 | C1-C2-C3-C4 174°; C5-C6-O7-C8 -86°; C6-C9-N10-O11 -36°; C9-N10-O11-H34 -99°; C9-N10-C12-O13 45°; C2 on C3 equatorial; O7 on C6 axial; N10 on C9 equatorial; C15 on C9 axial; hydrogen bond O14-H···O11 1.84 Å | 0.45 |
| 3 | C1-C2-C3-C4 64°; C5-C6-O7-C8 -86°; C6-C9-N10-O11 -36°; C9-N10-O11-H34 -99°; C9-N10-C12-O13 45°; C2 on C3 equatorial; O7 on C6 axial; N10 on C9 equatorial; C15 on C9 axial; hydrogen bond O14-H···O11 1.84 Å | 0.52 |
| 4 | C1-C2-C3-C4 175°; C5-C6-O7-C8 52°; C6-C9-N10-O11 -45°; C9-N10-O11-H34 77°; C9-N10-C12-O13 -26°; C2 on C3 equatorial; O7 on C6 axial; N10 on C9 equatorial; C15 on C9 axial; hydrogen bond O11-H···O7 1.83 Å; hydrogen bond O14-H···O11 1.85 Å | 2.18 |
| 5 | C1-C2-C3-C4 64°; C5-C6-O7-C8 51°; C6-C9-N10-O11 -45°; C9-N10-O11-H34 77°; C9-N10-C12-O13 -25°; C2 on C3 equatorial; O7 on C6 axial; N10 on C9 equatorial; C15 on C9 axial; hydrogen bond O11-H···O7 1.83 Å; hydrogen bond O14-H···O11 1.85 Å | 2.29 |

CC[C@H]1CC[C@H](OC)N(C#N)C1

| conformer | shape | energy above the lowest (kcal/mol) |
| --- | --- | --- |
| 1 | C1-C2-C3-C4 174°; C5-C6-O7-C8 172° | 0.00 |
| 2 | C1-C2-C3-C4 59°; C5-C6-O7-C8 172° | 0.30 |
| 3 | C1-C2-C3-C4 173°; C5-C6-O7-C8 172° | 0.66 |
| 4 | C1-C2-C3-C4 59°; C5-C6-O7-C8 87° | 1.85 |
| 5 | C1-C2-C3-C4 176°; C5-C6-O7-C8 -56° | 2.73 |

CC[C@H]1CC[C@@H](OC)N(C#N)C1

| conformer | shape | energy above the lowest (kcal/mol) |
| --- | --- | --- |
| 1 | C1-C2-C3-C4 63°; C5-C6-O7-C8 -172° | 0.00 |
| 2 | C1-C2-C3-C4 174°; C5-C6-O7-C8 -171° | 0.04 |
| 3 | C1-C2-C3-C4 -61°; C5-C6-O7-C8 -171° | 1.00 |
| 4 | C1-C2-C3-C4 177°; C5-C6-O7-C8 -86° | 1.61 |
| 5 | C1-C2-C3-C4 -60°; C5-C6-O7-C8 -87° | 2.67 |

CC[C@H]1CC[C@H](OCc2nn[nH]c2N)[C@H](OC(C)=O)O1

| conformer | shape | energy above the lowest (kcal/mol) |
| --- | --- | --- |
| 1 | C1-C2-C3-C4 177°; C5-C6-O7-C8 153°; C6-O7-C8-C9 -175°; O7-C8-C9-N10 89°; N12-C13-N14-H35 -37°; C2 on C3 equatorial; O7 on C6 equatorial; O16 on C15 axial; hydrogen bond N14-H···O19 1.98 Å | 0.00 |
| 2 | C1-C2-C3-C4 64°; C5-C6-O7-C8 82°; C6-O7-C8-C9 -179°; O7-C8-C9-N10 149°; N12-C13-N14-H35 58°; C2 on C3 equatorial; O7 on C6 equatorial; O16 on C15 axial; hydrogen bond N14-H···O19 2.17 Å | 1.80 |
| 3 | C1-C2-C3-C4 65°; C5-C6-O7-C8 154°; C6-O7-C8-C9 -75°; O7-C8-C9-N10 139°; N12-C13-N14-H35 -173°; C2 on C3 equatorial; O7 on C6 equatorial; O16 on C15 axial | 2.51 |
| 4 | C1-C2-C3-C4 64°; C5-C6-O7-C8 161°; C6-O7-C8-C9 -169°; O7-C8-C9-N10 -160°; N12-C13-N14-H35 47°; C2 on C3 equatorial; O7 on C6 equatorial; O16 on C15 axial; hydrogen bond N14-H···O7 2.18 Å | 3.70 |
| 5 | C1-C2-C3-C4 -60°; C5-C6-O7-C8 60°; C6-O7-C8-C9 -94°; O7-C8-C9-N10 158°; N12-C13-N14-H35 -165°; C2 on C3 equatorial; O7 on C6 equatorial; O16 on C15 axial; hydrogen bond N14-H···O7 2.22 Å | 3.78 |